Bond lengths and angles of C[C@H](c1ccc(Cc2ccncc2)cc1[N+](=O)[O-])[C@@H](S)/C=N\O, computed (gas phase, atoms numbered as in the SMILES, hydrogens last):

{"bond": "C1-C2", "length_angstrom": 1.531}
{"bond": "C2-C3", "length_angstrom": 1.512}
{"bond": "C3:C4", "length_angstrom": 1.401}
{"bond": "C4:C5", "length_angstrom": 1.383}
{"bond": "C5:C6", "length_angstrom": 1.398}
{"bond": "C6-C7", "length_angstrom": 1.507}
{"bond": "C7-C8", "length_angstrom": 1.509}
{"bond": "C8:C9", "length_angstrom": 1.394}
{"bond": "C9:C10", "length_angstrom": 1.387}
{"bond": "C10:N11", "length_angstrom": 1.337}
{"bond": "N11:C12", "length_angstrom": 1.333}
{"bond": "C12:C13", "length_angstrom": 1.392}
{"bond": "C6:C14", "length_angstrom": 1.384}
{"bond": "C14:C15", "length_angstrom": 1.393}
{"bond": "C15-N16", "length_angstrom": 1.469}
{"bond": "N16=O17", "length_angstrom": 1.226}
{"bond": "N16-O18", "length_angstrom": 1.222}
{"bond": "C2-C19", "length_angstrom": 1.542}
{"bond": "C19-S20", "length_angstrom": 1.822}
{"bond": "C19-C21", "length_angstrom": 1.498}
{"bond": "C21=N22", "length_angstrom": 1.276}
{"bond": "N22-O23", "length_angstrom": 1.406}
{"bond": "C15:C3", "length_angstrom": 1.390}
{"bond": "C13:C8", "length_angstrom": 1.389}

{"angle": "C1-C2-C3", "value_degrees": 110.6}
{"angle": "C1-C2-C19", "value_degrees": 110.3}
{"angle": "C3-C2-C19", "value_degrees": 111.1}
{"angle": "C2-C3-C4", "value_degrees": 119.1}
{"angle": "C2-C3-C15", "value_degrees": 125.3}
{"angle": "C4-C3-C15", "value_degrees": 115.6}
{"angle": "C3-C4-C5", "value_degrees": 122.2}
{"angle": "C4-C5-C6", "value_degrees": 120.9}
{"angle": "C5-C6-C7", "value_degrees": 120.6}
{"angle": "C5-C6-C14", "value_degrees": 118.1}
{"angle": "C7-C6-C14", "value_degrees": 121.3}
{"angle": "C6-C7-C8", "value_degrees": 112.3}
{"angle": "C7-C8-C9", "value_degrees": 121.1}
{"angle": "C7-C8-C13", "value_degrees": 121.7}